## Proton affinities, computed (gas phase, 298.15 K, from a machine-learned potential, ±1.9 kJ/mol)

### CS(=O)c1cnc[nH]1

ion formed: atom, proton affinity (kJ/mol)
CS(=O)c1c[nH+]c[nH]1: N, 931.1
CS(=[OH+])c1cnc[nH]1: O, 877.6

### ON=CCCF

O[NH+]=CCCF: N, 852.5
[OH2+]N=CCCF: O, 766.4

### NC(=O)CC#CCCO

NC(=[OH+])CC#CCCO: O, 917.2